## Reaction enthalpies from bond strengths (calculated, isolated molecules, 298.15 K, bond dissociation enthalpies in kcal/mol, machine-learned potential, ±0.5 kcal/mol)

CCCCC(C)CC + BrBr -> CCCCC(C)C(C)Br + Br; broken C-H in CCCCC(C)CC 98.2, Br-Br in BrBr 46.0; formed C-Br in CCCCC(C)C(C)Br 71.5, H-Br in Br 87.2; ΔH 144.2 - 158.7 = -14.5 kcal/mol

CCCCC(C)Cl + [H][H] -> CCCC(C)Cl + C; broken C-C in CCCCC(C)Cl 89.3, H-H in [H][H] 104.1; formed C-H in CCCC(C)Cl 101.3, C-H in C 104.7; ΔH 193.4 - 206.0 = -12.6 kcal/mol

CCCCC(C)F + BrBr -> CC(F)CCCCBr + Br; broken C-H in CCCCC(C)F 101.5, Br-Br in BrBr 46.0; formed C-Br in CC(F)CCCCBr 71.5, H-Br in Br 87.2; ΔH 147.5 - 158.7 = -11.2 kcal/mol